Isomers (calculated, gas phase, 298.15 K)

**C12H13N (±0.02 eV)**

isomer,enthalpy above the lowest of these (eV)
C/C(=C/c1ccc(C)cc1)CC#N,0.000
C=C/C=C/C=C/c1ccc(N)cc1,0.643
C=C/N=C/C=C/c1ccc(C)cc1,0.759
C=C(C)/C=C/C=C/c1ccncc1,0.833
C=CC/N=C/C=C/c1ccccc1,1.089
C=CC/C=C/C=C/c1ccncc1,1.177
C=CC=C=CCc1ccc(N)cc1,1.530
C=CCC=C=Cc1ccc(N)cc1,1.550
C=C(C)CC=C=Cc1ccncc1,1.683
C=CCC=C=CCc1ccncc1,1.957
C(=Cc1ccncc1)=CC1CCC1,1.979
C(=CCC1CC1)=Cc1ccncc1,2.085

**C7H14O2S (±0.009 eV)**

isomer,enthalpy above the lowest of these (eV)
CCO[C@H]1CCS[C@H](O)C1,0.000
CCO[C@H]1CCS[C@@H](O)C1,0.109

**C7H3F3N2O3 (±0.03 eV)**

isomer,enthalpy above the lowest of these (eV)
C#CCC(=O)c1nc(OC(F)(F)F)no1,0.000
O=Cc1cnc(C(F)(F)F)c([N+](=O)[O-])c1,0.025

**C11H17N3 (±0.01 eV)**

isomer,enthalpy above the lowest of these (eV)
C[C@H]1CC[C@H](CN)Cc2ccnnc21,0.000
C[C@H]1CC[C@@H](CN)Cc2ccnnc21,0.044

**C9H12 (±0.008 eV)**

isomer,enthalpy above the lowest of these (eV)
C=CC(=C)/C=C/C(=C)C,0.000
C=CC(=C)/C=C\C(=C)C,0.182

**C8H12N2O (±0.02 eV)**

isomer,enthalpy above the lowest of these (eV)
Cc1cnc(N)cc1CCO,0.000
CC(C)[C@](O)(C#N)CCC#N,0.652
CN[C@H](CO)c1ccccn1,0.656
COC[C@H](C)c1ccncn1,0.832
CC(C)c1cc[nH]c1/C=N\O,1.661
C1CCCc2nonc2CC1,2.215

**C11H16N2O2 (±0.011 eV)**

isomer,enthalpy above the lowest of these (eV)
CO/C(CCN)=N/COc1ccccc1,0.000
CO/C(CCN)=N\COc1ccccc1,0.098

**C7H11N3O2 (±0.02 eV)**

isomer,enthalpy above the lowest of these (eV)
CC(=O)NCNC(=O)CCC#N,0.000
CC(=O)NCN(C=O)CCC#N,0.425
CC(=O)CCNC(=O)[C@H](N)C#N,0.817
COC(=O)c1nc(N(C)C)c[nH]1,1.074
NC(N)C(=O)NCc1ccco1,1.119
CC(=O)c1[nH]nc(N)c1CCO,1.227
CO/C(CNC(C)=O)=N/CC#N,1.378
COC(=O)c1cc(N(C)C)[nH]n1,1.732
CC[C@H](O)c1nncn1/C=C\O,2.043
OCCCc1nccc(NO)n1,2.315
Cc1cc(NN)c(O)c(NO)c1,3.266
CC(C)(C)c1c[nH]c([N+](=O)[O-])n1,3.404